## Calculated conformers (gas phase, atoms numbered as in the SMILES, hydrogens last, ±0.1 kcal/mol)

### O=C(O)CCC(O)(O)C(F)(F)F

conformer	shape	ΔE (kcal/mol)
1	O1-C2-O3-H13 -1°; O1-C2-C4-C5 -12°; C2-C4-C5-C6 69°; C4-C5-C6-O7 40°; C5-C6-O7-H18 -173°; hydrogen bond O8-H···O1 1.80 Å	0.00
2	O1-C2-O3-H13 2°; O1-C2-C4-C5 13°; C2-C4-C5-C6 -80°; C4-C5-C6-O7 168°; C5-C6-O7-H18 -173°; hydrogen bond O8-H···O1 1.89 Å	1.43
3	O1-C2-O3-H13 1°; O1-C2-C4-C5 -99°; C2-C4-C5-C6 -84°; C4-C5-C6-O7 71°; C5-C6-O7-H18 -52°	4.18
4	O1-C2-O3-H13 0°; O1-C2-C4-C5 0°; C2-C4-C5-C6 180°; C4-C5-C6-O7 61°; C5-C6-O7-H18 174°	4.41
5	O1-C2-O3-H13 0°; O1-C2-C4-C5 -5°; C2-C4-C5-C6 167°; C4-C5-C6-O7 -50°; C5-C6-O7-H18 -173°	4.43

### CC(C)c1ncc2c(n1)CCS2

conformer	shape	ΔE (kcal/mol)
1	C1-C2-C4-N5 -118°	0.00
2	C1-C2-C4-N5 60°	0.06

### CS[C@H](O)C(=O)OCBr

conformer	shape	ΔE (kcal/mol)
1	C1-S2-C3-O4 56°; S2-C3-O4-H14 -100°; S2-C3-C5-O6 100°; C3-C5-O7-C8 178°; C5-O7-C8-Br9 84°; hydrogen bond O4-H···O6 2.14 Å	0.00
2	C1-S2-C3-O4 -59°; S2-C3-O4-H14 -87°; S2-C3-C5-O6 105°; C3-C5-O7-C8 179°; C5-O7-C8-Br9 85°; hydrogen bond O4-H···O6 2.20 Å	0.51
3	C1-S2-C3-O4 -70°; S2-C3-O4-H14 -60°; S2-C3-C5-O6 -103°; C3-C5-O7-C8 178°; C5-O7-C8-Br9 -86°	2.01
4	C1-S2-C3-O4 56°; S2-C3-O4-H14 -98°; S2-C3-C5-O6 100°; C3-C5-O7-C8 175°; C5-O7-C8-Br9 -175°; hydrogen bond O4-H···O6 2.14 Å	2.01
5	C1-S2-C3-O4 -62°; S2-C3-O4-H14 -83°; S2-C3-C5-O6 101°; C3-C5-O7-C8 177°; C5-O7-C8-Br9 -178°	2.50